Geometry and vibrations (computed, isolated molecules, Å, at the energy minimum)

CC(=O)O[C@@H](N)C(=O)OCS(C)(=O)=O, C6H11NO6S:

Vibrational wavenumbers, cm⁻¹: 50, 58, 77, 97, 103, 108, 134, 180, 198, 202, 228, 254, 297, 324, 338, 349, 389, 412, 459, 485, 514, 552, 596, 626, 672, 703, 763, 788, 819, 839, 903, 959, 984, 986, 1016, 1042, 1068, 1074, 1156, 1172, 1218, 1257, 1280, 1302, 1346, 1366, 1380, 1387, 1412, 1441, 1451, 1458, 1466, 1481, 1490, 1663, 1777, 1835, 3062, 3063, 3091, 3110, 3146, 3168, 3170, 3181, 3188, 3548, 3648
Zero-point energy: 119.2 kcal/mol
Entropy at 298.15 K (vibrations below 60 cm^-1 counted as 60): 515.9 J/(mol K)
Rotational constants (GHz): 1.030, 0.480, 0.398

25
CC(=O)O[C@@H](N)C(=O)OCS(C)(=O)=O
H 0.3291 2.8263 1.0979
C -0.6325 1.2204 -0.7321
H -0.5295 -1.9540 2.0803
O 0.8461 0.4504 1.3256
C -0.3751 -1.0821 2.7168
H -1.2368 -0.9556 3.3641
H -2.3378 1.9486 0.3220
S 0.6852 -1.8456 -1.6418
O 0.8959 -2.6445 -2.8130
C -0.6004 -0.6808 -2.1153
H 1.9338 -0.1932 -0.5228
O 0.2926 -2.4529 -0.4044
H -1.3834 -1.3072 -2.5347
C -0.2025 0.0887 1.8080
H 0.5322 -1.2294 3.2930
H 2.3548 -0.3194 -2.2701
H -1.0982 3.3507 1.7635
O 0.1591 1.7944 -1.4194
O -1.3678 0.6983 1.5293
O -1.1369 -0.0069 -0.9972
C -1.2880 1.7628 0.5386
H -0.2007 0.0069 -2.8570
H 2.9046 -1.5711 -1.1177
N -0.6601 2.9562 0.9462
C 2.1163 -0.8610 -1.3597

CC(=O)OCOC(=O)[C@@H](N)C(=O)O, C6H9NO6:

Vibrational wavenumbers, cm⁻¹: 43, 51, 51, 81, 86, 121, 130, 184, 210, 276, 318, 346, 353, 368, 443, 507, 546, 566, 608, 678, 680, 736, 784, 838, 846, 892, 904, 984, 1012, 1023, 1074, 1102, 1126, 1183, 1197, 1224, 1234, 1250, 1313, 1337, 1407, 1417, 1430, 1452, 1481, 1488, 1500, 1668, 1809, 1831, 1841, 3066, 3102, 3129, 3146, 3184, 3205, 3492, 3520, 3601
Zero-point energy: 105.0 kcal/mol
Entropy at 298.15 K (vibrations below 60 cm^-1 counted as 60): 485.9 J/(mol K)
Rotational constants (GHz): 1.305, 0.559, 0.448

22
CC(=O)OCOC(=O)[C@@H](N)C(=O)O
O 1.2783 0.2498 -0.6313
H -1.0378 1.8413 -3.3532
H 2.0462 -1.6428 -0.9726
O 2.1147 0.0717 2.2492
H -0.6414 -1.0345 2.7032
C 0.3443 -1.3664 3.0268
H 2.9468 -0.5388 0.1511
C 1.3423 -0.8239 2.0595
O -0.0410 -1.0179 -1.9629
O -2.8867 1.5265 -0.4556
H 0.3597 -2.4531 3.0191
O 1.2620 -1.4920 0.8635
C 0.2032 0.0108 -1.3924
H 0.5555 -0.9821 4.0178
N -1.5094 1.2972 -2.6460
H -2.9084 1.7078 -1.4170
H -0.1279 2.1216 -1.2958
C -1.6474 1.1197 -0.2025
H -1.6399 0.3617 -3.0168
C 1.9833 -0.9040 -0.1829
C -0.7160 1.2151 -1.4322
O -1.2801 0.7323 0.8712

CC(=O)OCOC(=O)[C@@H](N)CO, C6H11NO5:

Vibrational wavenumbers, cm⁻¹: 27, 41, 48, 66, 82, 116, 128, 182, 209, 227, 287, 334, 358, 381, 448, 501, 552, 564, 617, 674, 694, 771, 846, 873, 915, 959, 1009, 1020, 1044, 1074, 1090, 1105, 1166, 1185, 1190, 1205, 1260, 1298, 1308, 1352, 1382, 1410, 1426, 1446, 1461, 1480, 1487, 1494, 1521, 1672, 1808, 1825, 2988, 3068, 3092, 3124, 3128, 3143, 3186, 3204, 3505, 3594, 3751
Zero-point energy: 116.4 kcal/mol
Entropy at 298.15 K (vibrations below 60 cm^-1 counted as 60): 488.9 J/(mol K)
Rotational constants (GHz): 1.950, 0.404, 0.382

23
CC(=O)OCOC(=O)[C@@H](N)CO
H 1.1217 2.9975 -2.3571
H -1.2352 -1.2013 2.3956
H 2.3519 -0.5617 0.2223
C -1.6244 -1.8739 1.6354
C 1.7955 0.3349 0.4665
O 0.5735 -1.6024 -0.8828
H -1.0240 -2.7924 1.6403
H -2.4689 -1.5858 -1.5263
H 2.8496 3.1380 -2.0806
H 1.7478 4.3713 -1.4114
C 1.8726 3.3192 -1.6385
C -0.0695 -0.9758 -0.0846
H -3.3405 -2.5171 1.1332
H -2.0464 -0.2737 0.2888
O 1.9337 1.1941 -0.6407
C 1.7312 2.5182 -0.3829
N -2.1855 -2.1015 -0.7056
H -1.5306 -2.8072 -1.0228
O 1.4805 2.9459 0.7087
H 2.1294 0.8231 1.3740
C -1.5245 -1.2293 0.2485
O -2.9681 -2.1438 1.9414
O 0.4302 0.0235 0.6787

CC(=O)OCOC(=O)[C@@H](N)OC(C)=O, C7H11NO6:

Vibrational wavenumbers, cm⁻¹: 42, 67, 73, 88, 100, 103, 109, 114, 154, 177, 202, 243, 288, 337, 348, 376, 387, 419, 530, 548, 602, 605, 645, 684, 729, 788, 812, 829, 856, 955, 978, 1015, 1040, 1049, 1074, 1075, 1094, 1135, 1185, 1243, 1254, 1287, 1304, 1340, 1357, 1407, 1411, 1432, 1456, 1481, 1482, 1487, 1491, 1498, 1674, 1784, 1812, 1844, 3060, 3065, 3121, 3130, 3144, 3146, 3178, 3181, 3196, 3527, 3620
Zero-point energy: 121.9 kcal/mol
Entropy at 298.15 K (vibrations below 60 cm^-1 counted as 60): 517.3 J/(mol K)
Rotational constants (GHz): 0.981, 0.620, 0.467

25
CC(=O)OCOC(=O)[C@@H](N)OC(C)=O
C -1.5214 -0.5215 -0.3545
H -0.4078 -1.0528 -4.0546
C 2.2357 0.4450 0.2879
H -2.8486 -1.1968 1.1520
O 1.5100 1.1907 1.2358
H -1.0100 0.7287 -2.6554
H 2.8899 1.1541 -0.2057
H 0.5002 2.2019 3.3128
O -1.0037 -0.9966 -1.5022
H -1.2771 -2.0076 1.1025
O -1.4756 0.6478 -0.0565
C 0.7761 0.6914 -1.5224
O 1.3538 -0.1562 -0.6406
O 1.0952 1.8285 -1.6981
H -0.4832 0.7855 3.7872
N 0.2924 -0.6780 -3.4321
H -0.8859 1.7262 2.3316
O 0.8035 -0.7417 2.1545
C 0.7709 0.4592 2.1118
H 0.8943 -1.4312 -3.1282
C -0.3056 -0.0279 -2.3210
C -0.0765 1.3523 2.9573
H -2.4987 -2.4121 -0.1139
C -2.0912 -1.6112 0.4951
H 2.7632 -0.3776 0.7568

CC(=O)OCOC(=O)[C@@H](N)[N+](=O)[O-], C5H8N2O6:

Vibrational wavenumbers, cm⁻¹: 31, 36, 43, 62, 81, 111, 130, 181, 206, 244, 299, 343, 356, 425, 432, 468, 508, 559, 606, 669, 700, 775, 798, 835, 843, 857, 892, 1014, 1032, 1074, 1095, 1129, 1188, 1240, 1273, 1289, 1318, 1339, 1395, 1409, 1434, 1454, 1480, 1486, 1499, 1623, 1674, 1828, 1845, 3065, 3129, 3140, 3144, 3186, 3205, 3538, 3631
Zero-point energy: 96.7 kcal/mol
Entropy at 298.15 K (vibrations below 60 cm^-1 counted as 60): 489.9 J/(mol K)
Rotational constants (GHz): 1.183, 0.607, 0.507

21
CC(=O)OCOC(=O)[C@@H](N)[N+](=O)[O-]
C 1.5440 -1.7007 0.0773
H 2.4852 0.4967 -0.7104
N -1.6606 2.3356 -1.3609
H 1.2801 -3.7867 0.3356
O -2.7896 -0.1529 -1.3685
C 1.8267 0.6163 0.1412
O 0.5676 0.9918 -0.4048
O 1.6765 -1.6844 -1.1137
O -1.7948 -0.6888 0.4867
H 0.1610 -2.7571 1.2567
H 2.1648 1.3588 0.8538
C -0.3150 1.5035 0.4771
H 1.8267 -2.9201 1.8023
N -2.1254 0.0996 -0.3840
H -2.3978 1.9591 0.5419
C -1.6823 1.5748 -0.1791
O 1.6817 -0.5820 0.8541
H -2.5723 2.3888 -1.7895
C 1.1906 -2.8800 0.9224
O -0.0698 1.8600 1.5900
H -0.9974 1.9678 -2.0283

CC(C)(C)[C@@H](N)C(=O)OCC#N, C8H14N2O2:

Vibrational wavenumbers, cm⁻¹: 35, 54, 74, 87, 170, 212, 233, 252, 258, 276, 297, 299, 317, 327, 331, 364, 381, 399, 428, 537, 610, 699, 739, 812, 862, 896, 928, 952, 957, 964, 969, 1039, 1045, 1052, 1070, 1123, 1176, 1190, 1260, 1275, 1300, 1311, 1352, 1399, 1400, 1407, 1422, 1435, 1476, 1486, 1492, 1500, 1510, 1519, 1530, 1668, 1802, 2302, 3028, 3031, 3038, 3076, 3097, 3101, 3106, 3110, 3113, 3122, 3132, 3160, 3504, 3588
Zero-point energy: 137.9 kcal/mol
Entropy at 298.15 K (vibrations below 60 cm^-1 counted as 60): 477.7 J/(mol K)
Rotational constants (GHz): 1.525, 0.627, 0.547

26
CC(C)(C)[C@@H](N)C(=O)OCC#N
H 2.9119 -1.1425 -0.2902
H 1.4508 0.6725 -2.4269
N -3.9125 1.1557 -0.8221
H 1.6985 -2.4274 -0.3768
H -0.1579 -1.2479 -2.3503
H -0.7502 -1.8426 -0.7975
H 0.5164 -1.1663 1.3138
C -0.3725 -0.9629 -1.3204
H -1.1661 -0.2147 -1.3474
C -2.8945 0.5200 1.5109
H 1.8182 1.4330 1.2427
O -1.6637 -0.1789 1.3583
H -2.7551 1.4196 2.1056
C 0.9014 -0.4304 -0.6659
H 1.7577 0.3777 2.4733
H 2.2815 1.2195 -0.9754
C 0.6656 -0.1910 0.8493
H 2.2411 -1.6303 -1.8550
H 0.5826 1.6488 -1.2413
C -3.4591 0.8883 0.2064
H -3.5679 -0.1665 2.0139
C 2.0097 -1.4714 -0.8015
C 1.3271 0.8619 -1.3605
O -0.6833 1.8142 1.0180
C -0.5985 0.6163 1.0726
N 1.8189 0.4453 1.4664